Conformers, calculated (gas phase, atoms numbered as in the SMILES, hydrogens last, machine-learned potential, ±0.004 eV):

C=C/C=C(/N)C(=O)[C@H]1CO1:

conformer	shape	relative energy (eV)
1	C1-C2-C3-C4 -177°; C3-C4-N5-H15 160°; C3-C4-C6-O7 -159°; C4-C6-C8-C9 -178°	0.000
2	C1-C2-C3-C4 177°; C3-C4-N5-H15 -27°; C3-C4-C6-O7 158°; C4-C6-C8-C9 130°	0.014
3	C1-C2-C3-C4 -179°; C3-C4-N5-H15 -142°; C3-C4-C6-O7 20°; C4-C6-C8-C9 -144°; hydrogen bond N5-H···O10 2.27 Å	0.057
4	C1-C2-C3-C4 -177°; C3-C4-N5-H15 -24°; C3-C4-C6-O7 157°; C4-C6-C8-C9 -107°	0.083

C=C/C=C(/N)C(=O)C=C:

conformer	shape	relative energy (eV)
1	C1-C2-C3-C4 -178°; C3-C4-N5-H14 27°; C3-C4-C6-O7 -155°; C4-C6-C8-C9 -167°	0.000
2	C1-C2-C3-C4 180°; C3-C4-N5-H14 152°; C3-C4-C6-O7 -140°; C4-C6-C8-C9 22°	0.030
3	C1-C2-C3-C4 -177°; C3-C4-N5-H14 -165°; C3-C4-C6-O7 -164°; C4-C6-C8-C9 -164°	0.057
4	C1-C2-C3-C4 -180°; C3-C4-N5-H14 140°; C3-C4-C6-O7 -33°; C4-C6-C8-C9 170°	0.077
5	C1-C2-C3-C4 179°; C3-C4-N5-H14 -21°; C3-C4-C6-O7 44°; C4-C6-C8-C9 17°	0.110

C=C/C=C(\N)C(=O)C=C:

conformer	shape	relative energy (eV)
1	C1-C2-C3-C4 -175°; C3-C4-N5-H14 165°; C3-C4-C6-O7 -171°; C4-C6-C8-C9 -173°	0.000
2	C1-C2-C3-C4 174°; C3-C4-N5-H14 -30°; C3-C4-C6-O7 159°; C4-C6-C8-C9 -38°	0.050
3	C1-C2-C3-C4 25°; C3-C4-N5-H14 26°; C3-C4-C6-O7 -166°; C4-C6-C8-C9 -170°	0.056
4	C1-C2-C3-C4 26°; C3-C4-N5-H14 24°; C3-C4-C6-O7 -156°; C4-C6-C8-C9 37°	0.099
5	C1-C2-C3-C4 178°; C3-C4-N5-H14 15°; C3-C4-C6-O7 -21°; C4-C6-C8-C9 168°	0.205

C=C/C=C(\N)C(=O)CC(C)=O:

conformer	shape	relative energy (eV)
1	C1-C2-C3-C4 -175°; C3-C4-N5-H16 164°; C3-C4-C6-O7 -170°; C4-C6-C8-C9 -82°; C6-C8-C9-C10 -68°	0.000
2	C1-C2-C3-C4 -178°; C3-C4-N5-H16 33°; C3-C4-C6-O7 -178°; C4-C6-C8-C9 69°; C6-C8-C9-C10 48°	0.002
3	C1-C2-C3-C4 176°; C3-C4-N5-H16 -168°; C3-C4-C6-O7 179°; C4-C6-C8-C9 -71°; C6-C8-C9-C10 -49°	0.002
4	C1-C2-C3-C4 176°; C3-C4-N5-H16 -32°; C3-C4-C6-O7 176°; C4-C6-C8-C9 -177°; C6-C8-C9-C10 74°	0.052
5	C1-C2-C3-C4 -177°; C3-C4-N5-H16 -14°; C3-C4-C6-O7 15°; C4-C6-C8-C9 -87°; C6-C8-C9-C10 -93°; hydrogen bond N5-H···O11 2.06 Å	0.080

C=C/C=C(/N)C(=O)OC(C)=O:

conformer	shape	relative energy (eV)
1	C1-C2-C3-C4 180°; C3-C4-N5-H16 -160°; C3-C4-C6-O7 171°; C4-C6-O8-C9 -169°; C6-O8-C9-C10 39°	0.000
2	C1-C2-C3-C4 180°; C3-C4-N5-H16 20°; C3-C4-C6-O7 6°; C4-C6-O8-C9 -169°; C6-O8-C9-C10 36°	0.007
3	C1-C2-C3-C4 179°; C3-C4-N5-H16 22°; C3-C4-C6-O7 14°; C4-C6-O8-C9 171°; C6-O8-C9-C10 -34°	0.029
4	C1-C2-C3-C4 -179°; C3-C4-N5-H16 8°; C3-C4-C6-O7 -30°; C4-C6-O8-C9 82°; C6-O8-C9-C10 179°; hydrogen bond N5-H···O11 2.15 Å	0.037
5	C1-C2-C3-C4 -179°; C3-C4-N5-H16 -153°; C3-C4-C6-O7 -6°; C4-C6-O8-C9 -154°; C6-O8-C9-C10 -146°	0.046

C=C/C=C(\N)C(=O)OC(F)(F)F:

conformer	shape	relative energy (eV)
1	C1-C2-C3-C4 175°; C3-C4-N5-H17 -165°; C3-C4-C6-O7 175°; C4-C6-O8-C9 178°; C6-O8-C9-F10 63°	0.000
2	C1-C2-C3-C4 -24°; C3-C4-N5-H17 -28°; C3-C4-C6-O7 173°; C4-C6-O8-C9 179°; C6-O8-C9-F10 -61°	0.058
3	C1-C2-C3-C4 -177°; C3-C4-N5-H17 28°; C3-C4-C6-O7 3°; C4-C6-O8-C9 -180°; C6-O8-C9-F10 180°	0.075